A relaxed molecule, computed positions (Å). Atoms in the order of the SMILES, hydrogens last

# OCCC[C@H](Cl)Br

Bonds of each atom but hydrogen, with their lengths:
O1: C2 1.422, H8 0.961
C2: O1 1.422, C3 1.518, H9 1.090, H10 1.093
C3: C2 1.518, C4 1.526, H11 1.092, H12 1.091
C4: C3 1.526, C5 1.515, H13 1.093, H14 1.091
C5: C4 1.515, Cl6 1.772, Br7 1.950, H15 1.082
Cl6: C5 1.772
Br7: C5 1.950

Positions:
O1 1.635 -0.674 -0.873
C2 0.580 -1.476 -0.358
C3 -0.739 -0.734 -0.242
C4 -0.745 0.408 0.770
C5 0.192 1.558 0.463
Cl6 0.089 2.778 1.744
Br7 -0.232 2.381 -1.253
H8 1.372 -0.352 -1.739
H9 0.919 -1.802 0.625
H10 0.446 -2.368 -0.975
H11 -1.502 -1.453 0.064
H12 -1.038 -0.363 -1.224
H13 -0.452 0.028 1.752
H14 -1.753 0.813 0.869
H15 1.227 1.256 0.376